Enthalpies of isomers (calculated, isolated molecules, 298.15 K, ±0.2 kcal/mol)

C7H13BO2:

isomer: relative enthalpy (kcal/mol)
C/C(=C\B(O)O)C1CCC1: 0.0
C/C(=C/B(O)O)C1CCC1: 1.2

C12H9F2N:

C=C(/C=C/c1ccc(C#N)cc1)C(F)F: 0.0
C=C(/C=C\c1ccc(C#N)cc1)C(F)F: 4.0